## Bond dissociation enthalpies of CS(=O)(=O)C(Cl)Cl (computed, gas phase, 298.15 K, ±0.019 eV)

bond	radicals formed	bond dissociation enthalpy (eV)
C-S	C[S](=O)=O + Cl[CH]Cl	2.622
C-S	[CH3] + O=[S](=O)C(Cl)Cl	3.230
C-Cl	CS(=O)(=O)[CH]Cl + [Cl]	3.292
C-H	CS(=O)(=O)[C](Cl)Cl + [H]	4.096
C-H	[CH2]S(=O)(=O)C(Cl)Cl + [H]	4.560